Bond dissociation enthalpies, calculated (gas phase, 298.15 K, from a machine-learned potential, ±0.02 eV)

Sc1nccc(Cl)n1:

bond: radicals formed; bond dissociation enthalpy (eV)
C-H: Sc1nc[c]c(Cl)n1 + [H]; 5.059
C-H: Sc1n[c]cc(Cl)n1 + [H]; 4.674
C-Cl: Sc1n[c]ccn1 + [Cl]; 4.000
S-H: [S]c1nccc(Cl)n1 + [H]; 3.894
C-S: [SH] + Clc1ccn[c]n1; 3.803

CC=C(O)CCC:

C-H: C[C]=C(O)CCC + [H]; 4.767
C-O: CC=[C]CCC + [OH]; 4.721
C-C: [CH3] + [CH]=C(O)CCC; 4.429
C-C: CC=[C]O + [CH2]CC; 4.409
C-H: [CH2]CCC(O)=CC + [H]; 4.402
C-H: C[CH]CC(O)=CC + [H]; 4.310
C-C: [CH2]CC(O)=CC + [CH3]; 3.899
C-H: CC=C(O)[CH]CC + [H]; 3.802
C-H: [CH2]C=C(O)CCC + [H]; 3.696
O-H: CC=C([O])CCC + [H]; 3.486
C-C: [CH2]C(O)=CC + [CH2]C; 3.264

NC1NC(=O)C1CCl:

N-H: NC1[N]C(=O)C1CCl + [H]; 4.745
N-H: [NH]C1NC(=O)C1CCl + [H]; 4.414
C-H: NC1NC(=O)[C]1CCl + [H]; 4.248
C-H: NC1NC(=O)C1[CH]Cl + [H]; 4.203
C-H: N[C]1NC(=O)C1CCl + [H]; 4.195
C-N: [NH2] + O=C1N[CH]C1CCl; 3.909
C-C: NC1[CH]C(=O)N1 + [CH2]Cl; 3.871
C-Cl: [CH2]C1C(=O)NC1N + [Cl]; 3.643